Calculated conformers (isolated molecules, atoms numbered as in the SMILES, hydrogens last, ±0.4 kJ/mol)

O=C(O)CC(=O)OS:

| conformer | shape | relative energy (kJ/mol) |
| --- | --- | --- |
| 1 | O1-C2-O3-H9 0°; O1-C2-C4-C5 -1°; C2-C4-C5-O6 -96°; C4-C5-O7-S8 -177°; C5-O7-S8-H12 -1° | 0.0 |
| 2 | O1-C2-O3-H9 -178°; O1-C2-C4-C5 170°; C2-C4-C5-O6 13°; C4-C5-O7-S8 -178°; C5-O7-S8-H12 -4°; hydrogen bond O3-H···O6 1.78 Å | 1.4 |
| 3 | O1-C2-O3-H9 1°; O1-C2-C4-C5 -133°; C2-C4-C5-O6 -126°; C4-C5-O7-S8 -180°; C5-O7-S8-H12 -1° | 1.4 |

O=C(O)CC(=O)Oc1ccc(C(F)(F)F)cc1:

| conformer | shape | relative energy (kJ/mol) |
| --- | --- | --- |
| 1 | O1-C2-O3-H18 0°; O1-C2-C4-C5 1°; C2-C4-C5-O6 -98°; C4-C5-O7-C8 -168°; C5-O7-C8-C9 68° | 0.0 |
| 2 | O1-C2-O3-H18 1°; O1-C2-C4-C5 -137°; C2-C4-C5-O6 -124°; C4-C5-O7-C8 -177°; C5-O7-C8-C9 61° | 3.5 |
| 3 | O1-C2-O3-H18 -3°; O1-C2-C4-C5 99°; C2-C4-C5-O6 -3°; C4-C5-O7-C8 178°; C5-O7-C8-C9 125° | 4.2 |
| 4 | O1-C2-O3-H18 3°; O1-C2-C4-C5 -97°; C2-C4-C5-O6 -1°; C4-C5-O7-C8 179°; C5-O7-C8-C9 126° | 4.4 |
| 5 | O1-C2-O3-H18 -180°; O1-C2-C4-C5 179°; C2-C4-C5-O6 1°; C4-C5-O7-C8 -180°; C5-O7-C8-C9 -87°; hydrogen bond O3-H···O6 1.76 Å | 4.5 |

O=C(O)CC(=O)Oc1ccc(F)cc1:

| conformer | shape | relative energy (kJ/mol) |
| --- | --- | --- |
| 1 | O1-C2-O3-H15 0°; O1-C2-C4-C5 -2°; C2-C4-C5-O6 98°; C4-C5-O7-C8 170°; C5-O7-C8-C9 110° | 0.0 |
| 2 | O1-C2-O3-H15 -175°; O1-C2-C4-C5 159°; C2-C4-C5-O6 25°; C4-C5-O7-C8 -178°; C5-O7-C8-C9 -67°; hydrogen bond O3-H···O6 1.79 Å | 2.1 |
| 3 | O1-C2-O3-H15 180°; O1-C2-C4-C5 -180°; C2-C4-C5-O6 0°; C4-C5-O7-C8 -180°; C5-O7-C8-C9 -92°; hydrogen bond O3-H···O6 1.76 Å | 2.3 |
| 4 | O1-C2-O3-H15 -1°; O1-C2-C4-C5 132°; C2-C4-C5-O6 128°; C4-C5-O7-C8 178°; C5-O7-C8-C9 -66° | 3.3 |
| 5 | O1-C2-O3-H15 3°; O1-C2-C4-C5 -100°; C2-C4-C5-O6 3°; C4-C5-O7-C8 -179°; C5-O7-C8-C9 -69° | 3.9 |

O=C(O)CC(=O)Oc1ccc([N+](=O)[O-])cc1:

| conformer | shape | relative energy (kJ/mol) |
| --- | --- | --- |
| 1 | O1-C2-O3-H17 0°; O1-C2-C4-C5 2°; C2-C4-C5-O6 -97°; C4-C5-O7-C8 -167°; C5-O7-C8-C9 64° | 0.0 |
| 2 | O1-C2-O3-H17 0°; O1-C2-C4-C5 143°; C2-C4-C5-O6 119°; C4-C5-O7-C8 174°; C5-O7-C8-C9 -58° | 3.9 |
| 3 | O1-C2-O3-H17 -3°; O1-C2-C4-C5 97°; C2-C4-C5-O6 1°; C4-C5-O7-C8 -180°; C5-O7-C8-C9 -123° | 5.1 |
| 4 | O1-C2-O3-H17 3°; O1-C2-C4-C5 -105°; C2-C4-C5-O6 12°; C4-C5-O7-C8 -178°; C5-O7-C8-C9 -127° | 5.1 |
| 5 | O1-C2-O3-H17 -180°; O1-C2-C4-C5 179°; C2-C4-C5-O6 1°; C4-C5-O7-C8 -180°; C5-O7-C8-C9 -91°; hydrogen bond O3-H···O6 1.77 Å | 6.9 |

O=C(O)CC(=O)Oc1cccs1:

| conformer | shape | relative energy (kJ/mol) |
| --- | --- | --- |
| 1 | O1-C2-O3-H13 0°; O1-C2-C4-C5 -2°; C2-C4-C5-O6 99°; C4-C5-O7-C8 177°; C5-O7-C8-C9 -21° | 0.0 |
| 2 | O1-C2-O3-H13 -1°; O1-C2-C4-C5 -7°; C2-C4-C5-O6 106°; C4-C5-O7-C8 176°; C5-O7-C8-C9 15° | 0.2 |
| 3 | O1-C2-O3-H13 3°; O1-C2-C4-C5 -101°; C2-C4-C5-O6 4°; C4-C5-O7-C8 -179°; C5-O7-C8-C9 -12° | 1.0 |
| 4 | O1-C2-O3-H13 180°; O1-C2-C4-C5 -180°; C2-C4-C5-O6 0°; C4-C5-O7-C8 -180°; C5-O7-C8-C9 0°; hydrogen bond O3-H···O6 1.77 Å | 1.1 |
| 5 | O1-C2-O3-H13 -2°; O1-C2-C4-C5 130°; C2-C4-C5-O6 131°; C4-C5-O7-C8 180°; C5-O7-C8-C9 0° | 1.1 |

C#CCC(C(=O)O)C(=O)O:

| conformer | shape | relative energy (kJ/mol) |
| --- | --- | --- |
| 1 | C2-C3-C4-C5 174°; C3-C4-C5-O6 -9°; C4-C5-O7-H15 -180°; C3-C4-C8-O9 -51°; C4-C8-O10-H16 180° | 0.0 |
| 2 | C2-C3-C4-C5 58°; C3-C4-C5-O6 -122°; C4-C5-O7-H15 -179°; C3-C4-C8-O9 -56°; C4-C8-O10-H16 -2°; hydrogen bond O10-H···O6 1.74 Å | 0.3 |
| 3 | C2-C3-C4-C5 -171°; C3-C4-C5-O6 -121°; C4-C5-O7-H15 179°; C3-C4-C8-O9 29°; C4-C8-O10-H16 -177° | 3.1 |
| 4 | C2-C3-C4-C5 -177°; C3-C4-C5-O6 87°; C4-C5-O7-H15 -7°; C3-C4-C8-O9 76°; C4-C8-O10-H16 178°; hydrogen bond O7-H···O9 1.80 Å | 4.2 |
| 5 | C2-C3-C4-C5 49°; C3-C4-C5-O6 -112°; C4-C5-O7-H15 -177°; C3-C4-C8-O9 6°; C4-C8-O10-H16 -179° | 7.4 |